Calculated isomers (gas phase, 298.15 K)

C6H11NO2 (±0.4 kcal/mol):

isomer	relative enthalpy (kcal/mol)
O=C(CC1CC1)NCO	22.0
C=CCNC(=O)CCO	19.1
CNC(=O)CCC(C)=O	0.0

C9H17NOS (±0.5 kcal/mol):

isomer	relative enthalpy (kcal/mol)
C=C[C@@H](OC/C=C\SC)N(C)C	65.0
CN(C)COC(=S)CC1CCC1	49.2
CNC[C@@]1(CO)C[C@@H](S)[C@H]2C[C@H]21	38.6
C1CNCC[C@@H]2SCOC[C@H]2C1	33.0
COC[C@@]12CCN[C@@H]1CSCC2	28.1
CC(C)O[C@@H]1C[C@H]2CS[C@@]2(N)C1	26.5
CCO[C@@H]1CCC[C@@H]2NSC[C@H]21	25.9
CS[C@@H]1C[C@@H](N(C)C)CCC1=O	24.8
S[C@@H]1CC[C@@H]2CCCCO[C@@H]2N1	19.0
CC(C)(C)[C@@H]1CCN(S)C(=O)C1	10.8
CSN1CC[C@@H](C(C)C)CC1=O	10.5
CS[C@@]1(NC(C)=O)CC[C@H](C)C1	0.0

C10H12O2 (±0.2 kcal/mol):

isomer	relative enthalpy (kcal/mol)
C=CC/C(O)=C\C(=O)CC#CC	9.5
C=CC/C(O)=C/C(=O)CC#CC	0.0

C6H10O2S (±0.19 kcal/mol):

isomer	relative enthalpy (kcal/mol)
C=C/C=C\CS(C)(=O)=O	1.1
C=C/C=C/CS(C)(=O)=O	0.0

C5H8N2O2 (±0.4 kcal/mol):

isomer	relative enthalpy (kcal/mol)
C[C@@H](CC#N)C[N+](=O)[O-]	75.3
N/C=N\C(=O)C[C@@H]1CO1	37.3
NCCC(=O)/N=C/C=O	34.1
COCC(=O)NCC#N	26.3
COCNC(=O)CC#N	20.9
N#CCOC(=O)CCN	19.8
N#CCC(=O)OCCN	17.8
C=NC(=O)CNC(C)=O	15.9
N#CCNC(=O)CCO	15.1
N#CCC(=O)NCCO	12.6
CC(=O)CC(=O)/N=C\N	8.7
CC(=O)/N=C\NC(C)=O	0.0

C7H9N3 (±0.5 kcal/mol):

isomer	relative enthalpy (kcal/mol)
C#Cc1[nH]cnc1N(C)C	30.6
C=Cc1ccc(CN)nn1	20.6
CN/C=C\c1cnccn1	0.0